**Calculated enthalpies of isomers (isolated molecules, 298.15 K)**

C11H11F3N4 (±0.3 kcal/mol):

isomer: relative enthalpy (kcal/mol)
C[C@@H]([C@H]1C[C@H]1C(F)(F)F)n1cc2nccnc2n1: 1.7
C[C@@H]([C@@H]1C[C@@H]1C(F)(F)F)n1cc2nccnc2n1: 1.7
C[C@@H]([C@H]1C[C@@H]1C(F)(F)F)n1cc2nccnc2n1: 0.3
C[C@@H]([C@@H]1C[C@H]1C(F)(F)F)n1cc2nccnc2n1: 0.0

C8H14O2 (±0.2 kcal/mol):

CC(C)[C@@H](O)/C=C\[C@H]1CO1: 2.4
CC(C)[C@@H](O)/C=C\[C@@H]1CO1: 1.8
CC(C)[C@@H](O)/C=C/[C@@H]1CO1: 0.8
CC(C)[C@@H](O)/C=C/[C@H]1CO1: 0.0

C12H16 (±0.2 kcal/mol):

C(=C/C1CC1)/C=C/C=C\C1CC1: 1.7
C(/C=C\C1CC1)=C/C=C/C1CC1: 1.7
C(=C/C1CC1)/C=C/C=C/C1CC1: 0.2
C(=C/C=C/C1CC1)/C=C/C1CC1: 0.0

C5H5NOS2 (±0.4 kcal/mol):

CSc1csc(C=O)n1: 20.2
CSc1nc(C=O)cs1: 18.4
CC(=O)c1csc(S)n1: 11.5
CC(=O)c1nc(S)cs1: 11.4
NC(=O)c1ccc(S)s1: 1.5
NC(=O)c1cscc1S: 0.0

C9H15NO (±0.2 kcal/mol):

C=C[C@@H](OC/C=C/N)C(=C)C: 0.8
C=C[C@@H](OC/C=C\N)C(=C)C: 0.0

C10H8BF3N6O3 (±0.3 kcal/mol):

OB(O)c1nc(/C=N\c2ccnnn2)ncc1COC(F)(F)F: 1.4
OB(O)c1nc(/C=N/c2ccnnn2)ncc1COC(F)(F)F: 0.0